Electron affinities of radicals, computed (gas phase, 298.15 K, machine-learned potential, ±0.4 kcal/mol)

| radical | anion | electron affinity (kcal/mol) |
| --- | --- | --- |
| CSC(=O)CC[NH] | CSC(=O)CC[NH-] | 26.9 |
| CSC(=O)[CH]F | CSC(=O)[CH-]F | 46.8 |
| CSC(=O)CCC[O] | CSC(=O)CCC[O-] | 48.8 |
| CSC(=O)[CH]CN | CSC(=O)[CH-]CN | 49.1 |
| CSC(=O)[CH]CO | CSC(=O)[CH-]CO | 52.6 |
| CSC(=O)[CH]C1CO1 | CSC(=O)[CH-]C1CO1 | 52.9 |
| CSC(=O)CC[O] | CSC(=O)CC[O-] | 53.1 |
| CSC(=O)[CH]CCO | CSC(=O)[CH-]CCO | 53.7 |
| CSC(=O)[CH]CF | CSC(=O)[CH-]CF | 56.2 |